Tautomers, computed (isolated molecules, 298.15 K, ±0.6 kcal/mol):

tautomer A: tautomer B, ΔH (A to B) (kcal/mol), ΔG (A to B) (kcal/mol), B at equilibrium (%)
- NS(=O)(=O)c1c[nH]nc1[N+](=O)[O-]: NS(=O)(=O)C1=CN=NC1[N+](=O)[O-], 30.6, 29.8, <1
- NS(=O)(=O)c1c[nH]nc1[N+](=O)[O-]: NS(=O)(=O)C1=CN=NC1=[N+]([O-])O, 26.2, 26.2, <1
- NS(=O)(=O)c1c[nH]nc1[N+](=O)[O-]: NS(=O)(=O)c1cn[nH]c1[N+](=O)[O-], 1.4, 1.3, 10
- CC(=O)OCC=CC(=O)Cc1ccccc1: CC(=O)OCC=CC(O)=Cc1ccccc1, 5.2, 5.7, <1
- CC(=O)OCC=CC(=O)Cc1ccccc1: C=C(O)OCC=CC(O)=Cc1ccccc1, 32.4, 32.9, <1
- CC(=O)OCC=CC(=O)Cc1ccccc1: C=C(O)OCC=CC(=O)Cc1ccccc1, 25.8, 26.4, <1
- Sc1cccc(C=CCCc2ccccc2)c1: S=C1C=CC=C(C=CCCc2ccccc2)C1, 21.6, 21.1, <1
- C#CC1CCCCC1C(C)=O: C#CC1CCCCC1C(=C)O, 12.2, 13.2, <1
- C#CC1CCCCC1C(C)=O: C#CC1CCCCC1=C(C)O, 12.4, 12.3, <1
- COc1cccc(NC(=O)CCN)c1: COc1cccc(NC(O)=CCN)c1, 21.2, 21.4, <1
- COc1cccc(NC(=O)CCN)c1: COc1cccc(N=C(O)CCN)c1, 12.0, 12.3, <1
- CC(C)(C)c1ccc2nc(S(C)(=O)=O)[nH]c2c1: CC(C)(C)c1ccc2[nH]c(S(C)(=O)=O)nc2c1, 0.1, 0.1, 45